Computed reaction thermochemistry (gas phase, 298.15 K, ±0.7 kcal/mol)

reaction: type | ΔH (kcal/mol) | ΔG (kcal/mol) | log10 K
- Cc1ccncc1C(=O)O + O[N+](=O)[O-] = Cc1c(C(=O)O)cncc1[N+](=O)[O-] + O: nitration of the aromatic ring with nitric acid | -23.7 | -22.5 | 16.5
- Cc1ccncc1C(=O)O + CO = COC(=O)c1cnccc1C + O: esterification with methanol | -4.9 | -3.7 | 2.7
- Cc1ccncc1C(=O)O + ClCl = O=C(O)c1cnccc1CCl + Cl: chlorination of a saturated carbon | -25.8 | -25.1 | 18.4
- Cc1ccncc1C(=O)O + C = Cc1ccncc1C + O=CO: exchange of groups with methane | 7.6 | 5.1 | -3.8
- Cc1ccncc1C(=O)O + O[N+](=O)[O-] = Cc1cc([N+](=O)[O-])ncc1C(=O)O + O: nitration of the aromatic ring with nitric acid | -27.6 | -26.3 | 19.3
- Cc1ccncc1C(=O)O = Cc1ccncc1 + O=C=O: loss of carbon dioxide | -5.8 | -17.3 | 12.7
- Cc1ccncc1C(=O)O + CN = CNC(=O)c1cnccc1C + O: condensation of the acid with methylamine | -6.5 | -6.2 | 4.6
- Cc1ccncc1C(=O)O + ClCl = Cc1c(Cl)cncc1C(=O)O + Cl: chlorination of the aromatic ring | -27.2 | -26.9 | 19.7